Calculated reaction enthalpies from bond strengths (gas phase, 298.15 K, bond dissociation enthalpies in kcal/mol, from a machine-learned potential, ±0.6 kcal/mol):

CC(=O)NN(C(=O)O)N(C)C + ClCl -> Cl + CC(=O)NN(C(=O)O)N(C)CCl
Broken: H-C in CC(=O)NN(C(=O)O)N(C)C 97.7, Cl-Cl in ClCl 57.8
Formed: H-Cl in Cl 103.0, C-Cl in CC(=O)NN(C(=O)O)N(C)CCl 82.3
ΔH = 155.5 - 185.3 = -29.8 kcal/mol